Enthalpies of isomers, calculated (isolated molecules, 298.15 K):

C12H20 (±0.2 kcal/mol):

isomer	relative enthalpy (kcal/mol)
CC/C=C/C=C/C=C/C(C)(C)C	0.0
CC/C=C/C=C\C=C\C(C)(C)C	1.3
CC/C=C/C=C/C=C\C(C)(C)C	3.9
CC/C=C/C=C\C=C/C(C)(C)C	5.6

C14H14F3N (±0.8 kcal/mol):

isomer	relative enthalpy (kcal/mol)
N#C[C@@H]1CC[C@H](c2ccc(C(F)(F)F)cc2)CC1	0.0
NC/C=C/C=C/C=C/c1ccc(C(F)(F)F)cc1	35.0